# Calculated conformers (gas phase, atoms numbered as in the SMILES, hydrogens last, ±0.004 eV)

## C/C=C\C(=O)CC

| conformer | shape | relative energy (eV) |
| --- | --- | --- |
| 1 | C2-C3-C4-O5 14°; C3-C4-C6-C7 180° | 0.000 |
| 2 | C2-C3-C4-O5 -7°; C3-C4-C6-C7 -179° | 0.000 |
| 3 | C2-C3-C4-O5 -16°; C3-C4-C6-C7 -70° | 0.046 |
| 4 | C2-C3-C4-O5 -9°; C3-C4-C6-C7 77° | 0.051 |

17
C/C=C\C(=O)CC conformer 1, 0.000 eV
C -1.894 0.829 -1.938
C -0.429 1.103 -1.854
C 0.446 0.638 -0.951
C 0.138 -0.270 0.181
O -0.901 -0.895 0.276
C 1.225 -0.378 1.229
C 0.869 -1.311 2.369
H -2.091 0.136 -2.759
H -2.279 0.383 -1.028
H -2.430 1.750 -2.164
H -0.030 1.767 -2.614
H 1.477 0.964 -1.021
H 2.138 -0.701 0.719
H 1.436 0.633 1.589
H -0.037 -0.980 2.871
H 1.677 -1.350 3.097
H 0.685 -2.318 1.999

17
C/C=C\C(=O)CC conformer 2, 0.000 eV
C 0.522 -1.603 2.309
C -0.352 -1.855 1.126
C -0.589 -1.049 0.081
C -0.022 0.304 -0.149
O 0.657 0.903 0.663
C -0.354 0.909 -1.496
C 0.259 2.278 -1.707
H 1.046 -0.658 2.237
H -0.084 -1.605 3.216
H 1.240 -2.417 2.413
H -0.853 -2.818 1.114
H -1.249 -1.409 -0.699
H -0.028 0.201 -2.263
H -1.445 0.942 -1.578
H -0.088 2.977 -0.949
H -0.003 2.669 -2.688
H 1.343 2.230 -1.631

17
C/C=C\C(=O)CC conformer 3, 0.046 eV
C 1.387 0.235 2.333
C 0.041 0.649 1.837
C -0.383 0.704 0.566
C 0.423 0.365 -0.632
O 1.637 0.269 -0.611
C -0.360 0.119 -1.902
C -1.143 -1.191 -1.815
H 1.942 -0.323 1.588
H 1.283 -0.350 3.246
H 1.974 1.120 2.584
H -0.678 0.931 2.599
H -1.408 1.000 0.378
H 0.348 0.091 -2.727
H -1.048 0.952 -2.063
H -0.464 -2.031 -1.677
H -1.711 -1.359 -2.728
H -1.841 -1.181 -0.979

17
C/C=C\C(=O)CC conformer 4, 0.051 eV
C 0.946 -0.943 2.501
C -0.172 -0.099 1.985
C -0.518 0.121 0.708
C 0.144 -0.450 -0.490
O 1.193 -1.067 -0.446
C -0.545 -0.178 -1.808
C -0.264 1.254 -2.266
H 1.793 -0.305 2.763
H 1.290 -1.660 1.765
H 0.637 -1.453 3.412
H -0.774 0.399 2.739
H -1.374 0.756 0.513
H -1.620 -0.326 -1.695
H -0.166 -0.893 -2.535
H -0.767 1.462 -3.208
H 0.805 1.403 -2.408
H -0.611 1.980 -1.531

## COC(=O)Cn1cnc([C@@H](O[C@@H]2CCS[C@@H]2C#N)C(C)C)n1

| conformer | shape | relative energy (eV) |
| --- | --- | --- |
| 1 | C1-O2-C3-O4 -1°; O2-C3-C5-N6 166°; C3-C5-N6-C7 97°; N8-C9-C10-O11 86°; C9-C10-O11-C12 -73° | 0.000 |
| 2 | C1-O2-C3-O4 -5°; O2-C3-C5-N6 -132°; C3-C5-N6-C7 -54°; N8-C9-C10-O11 88°; C9-C10-O11-C12 -71° | 0.007 |
| 3 | C1-O2-C3-O4 -5°; O2-C3-C5-N6 -78°; C3-C5-N6-C7 78°; N8-C9-C10-O11 -91°; C9-C10-O11-C12 -77° | 0.013 |
| 4 | C1-O2-C3-O4 1°; O2-C3-C5-N6 -167°; C3-C5-N6-C7 -85°; N8-C9-C10-O11 -70°; C9-C10-O11-C12 -62° | 0.060 |
| 5 | C1-O2-C3-O4 0°; O2-C3-C5-N6 163°; C3-C5-N6-C7 90°; N8-C9-C10-O11 144°; C9-C10-O11-C12 -62° | 0.112 |

## COC(=O)Cn1cnc([C@@H](O[C@@H]2CCS[C@H]2C#N)C(C)C)n1

| conformer | shape | relative energy (eV) |
| --- | --- | --- |
| 1 | C1-O2-C3-O4 -1°; O2-C3-C5-N6 -14°; C3-C5-N6-C7 85°; N8-C9-C10-O11 -74°; C9-C10-O11-C12 -68° | 0.000 |
| 2 | C1-O2-C3-O4 1°; O2-C3-C5-N6 -168°; C3-C5-N6-C7 -93°; N8-C9-C10-O11 -79°; C9-C10-O11-C12 -58° | 0.018 |
| 3 | C1-O2-C3-O4 0°; O2-C3-C5-N6 20°; C3-C5-N6-C7 -98°; N8-C9-C10-O11 109°; C9-C10-O11-C12 -60° | 0.059 |
| 4 | C1-O2-C3-O4 1°; O2-C3-C5-N6 -166°; C3-C5-N6-C7 -84°; N8-C9-C10-O11 -70°; C9-C10-O11-C12 -53° | 0.077 |
| 5 | C1-O2-C3-O4 6°; O2-C3-C5-N6 134°; C3-C5-N6-C7 51°; N8-C9-C10-O11 -58°; C9-C10-O11-C12 -61° | 0.086 |

## COC(=O)Cn1cnc([C@@H](O[C@H]2CCS[C@@H]2C#N)C(C)C)n1

| conformer | shape | relative energy (eV) |
| --- | --- | --- |
| 1 | C1-O2-C3-O4 0°; O2-C3-C5-N6 -168°; C3-C5-N6-C7 -87°; N8-C9-C10-O11 -59°; C9-C10-O11-C12 -73° | 0.000 |
| 2 | C1-O2-C3-O4 0°; O2-C3-C5-N6 171°; C3-C5-N6-C7 94°; N8-C9-C10-O11 -69°; C9-C10-O11-C12 -62° | 0.018 |
| 3 | C1-O2-C3-O4 -1°; O2-C3-C5-N6 -14°; C3-C5-N6-C7 96°; N8-C9-C10-O11 132°; C9-C10-O11-C12 -81° | 0.068 |
| 4 | C1-O2-C3-O4 -2°; O2-C3-C5-N6 -31°; C3-C5-N6-C7 118°; N8-C9-C10-O11 83°; C9-C10-O11-C12 36° | 0.108 |

## CN(C)c1cccc(NC[N+](=O)[O-])c1

| conformer | shape | relative energy (eV) |
| --- | --- | --- |
| 1 | C1-N2-C4-C5 -15°; C7-C8-N9-C10 173°; C8-N9-C10-N11 -65°; N9-C10-N11-O12 148° | 0.000 |
| 2 | C1-N2-C4-C5 -18°; C7-C8-N9-C10 12°; C8-N9-C10-N11 66°; N9-C10-N11-O12 28° | 0.020 |
| 3 | C1-N2-C4-C5 165°; C7-C8-N9-C10 12°; C8-N9-C10-N11 67°; N9-C10-N11-O12 29° | 0.022 |
| 4 | C1-N2-C4-C5 136°; C7-C8-N9-C10 -172°; C8-N9-C10-N11 64°; N9-C10-N11-O12 35° | 0.022 |

## CC[C@@H]1C[C@@H](C)OC1=O

| conformer | shape | relative energy (eV) |
| --- | --- | --- |
| 1 | C1-C2-C3-C4 -66° | 0.000 |
| 2 | C1-C2-C3-C4 -72° | 0.017 |
| 3 | C1-C2-C3-C4 -179° | 0.018 |
| 4 | C1-C2-C3-C4 58° | 0.020 |
| 5 | C1-C2-C3-C4 56° | 0.023 |